Reaction enthalpies from bond strengths, calculated (isolated molecules, 298.15 K, bond dissociation enthalpies in kJ/mol, ±3 kJ/mol)

COC(=O)CCC(CC(C)C)OC(C)=O + Br -> CC(=O)OBr + COC(=O)CCCCC(C)C
Broken: O-C in COC(=O)CCC(CC(C)C)OC(C)=O 377.3, Br-H in Br 364.7
Formed: O-Br in CC(=O)OBr 177.8, C-H in COC(=O)CCCCC(C)C 413.4
ΔH = 742.0 - 591.2 = 150.8 kJ/mol